Geometry and vibrations, computed (gas phase, Å, at the energy minimum):

**CC(C)c1nccc(OCc2ccnc3ccccc23)c1N, C18H19N3O**

Frequencies (harmonic, cm-1): 16, 20, 37, 56, 92, 112, 143, 175, 183, 188, 223, 231, 236, 264, 271, 300, 321, 338, 367, 397, 421, 423, 464, 473, 507, 519, 537, 542, 553, 565, 599, 639, 643, 649, 670, 709, 756, 767, 793, 798, 818, 827, 852, 858, 867, 871, 880, 938, 940, 953, 975, 978, 989, 1004, 1020, 1044, 1050, 1076, 1092, 1120, 1132, 1139, 1158, 1163, 1180, 1220, 1235, 1250, 1272, 1280, 1288, 1306, 1312, 1334, 1344, 1352, 1389, 1392, 1402, 1407, 1420, 1430, 1459, 1480, 1489, 1495, 1497, 1503, 1505, 1519, 1524, 1553, 1616, 1616, 1639, 1647, 1662, 1663, 3026, 3028, 3039, 3042, 3095, 3099, 3113, 3117, 3136, 3166, 3176, 3183, 3192, 3204, 3207, 3213, 3217, 3566, 3670
Zero-point energy: 212.9 kcal/mol
Entropy at 298.15 K (vibrations below 60 cm^-1 counted as 60): 584.8 J/(mol K)
Rotational constants (GHz): 0.781, 0.126, 0.124

41
C18H19N3O
H -3.2648 1.6946 -2.8727
C 1.2505 -1.8677 0.6967
C 2.1509 -2.2457 1.7311
H 2.3800 -1.6379 -1.1027
N -1.2083 0.2487 -2.9569
C 3.8212 -3.0388 3.8434
H 4.4738 -3.3341 4.6524
H -1.5084 0.8286 -3.7218
H -0.7673 -2.0251 0.0190
N 0.3402 -3.4377 2.8650
C -0.0484 -2.2899 0.7806
H -2.9882 3.8942 -3.9987
C -0.4517 -3.0739 1.8850
C 3.5201 -1.8785 1.7465
H -1.8815 4.4086 -2.7195
H -3.7018 4.0479 -0.9924
C -4.0398 3.1803 -1.5544
C 4.3349 -2.2670 2.7796
H 2.3253 -0.1861 -0.1047
O 0.6944 -0.5796 -1.2992
H 3.9310 -1.2905 0.9377
H 5.3772 -1.9812 2.7796
H -1.4806 -3.4065 1.9504
C 1.7382 -1.0358 -0.4601
C -0.0453 0.4795 -0.8573
H 0.8231 0.7815 1.1014
N -1.6607 2.6374 -0.1910
C -2.2513 3.5466 -3.2747
C -1.8183 2.0128 -1.3635
C -1.0215 0.9301 -1.7527
H -1.4091 3.1197 -3.8218
H -4.4841 2.4807 -0.8485
C -2.8768 2.5429 -2.3017
C 2.5027 -3.4126 3.8516
H -0.4177 -0.3230 -3.2074
H -4.8067 3.4948 -2.2625
H -0.6343 2.7119 1.5872
C 1.6405 -3.0289 2.7975
C 0.1059 1.1124 0.3662
H 2.0816 -4.0049 4.6509
C -0.7250 2.1921 0.6425

**CC(C)c1nccc(P(C)C)n1, C9H15N2P**

Frequencies (harmonic, cm-1): 16, 22, 99, 117, 124, 173, 199, 214, 223, 236, 260, 266, 301, 312, 344, 389, 460, 486, 607, 661, 681, 700, 735, 825, 828, 839, 844, 888, 922, 931, 937, 971, 979, 1003, 1004, 1088, 1131, 1138, 1195, 1197, 1203, 1268, 1314, 1330, 1356, 1381, 1395, 1398, 1421, 1464, 1466, 1469, 1476, 1483, 1493, 1498, 1507, 1523, 1582, 1606, 3032, 3033, 3038, 3040, 3076, 3114, 3115, 3117, 3121, 3125, 3128, 3130, 3150, 3171, 3212
Zero-point energy: 142.4 kcal/mol
Entropy at 298.15 K (vibrations below 60 cm^-1 counted as 60): 482.8 J/(mol K)
Rotational constants (GHz): 1.321, 0.544, 0.436

27
C9H15N2P
H 1.8557 -1.7024 0.8967
H -0.4900 -3.3892 -0.0866
N -1.9285 -1.4411 0.1710
H 1.6260 -1.8341 -1.6497
C -2.0866 0.9364 0.0065
C -0.6375 -1.3043 -0.1477
H 1.5185 -3.5972 -1.5484
H 1.5567 1.9929 1.1804
H -1.6600 3.9564 0.0379
N -0.0124 -0.1486 -0.3996
H -0.7257 3.3111 1.4069
C -2.6370 -0.3112 0.2404
H 1.7782 -3.4681 0.9676
C 0.9429 -2.6724 -1.5240
C 1.7205 2.2229 0.1278
C 0.2011 -2.5539 -0.1969
H 0.2518 -2.6778 -2.3662
C -0.7301 0.9782 -0.3177
P 0.1471 2.5216 -0.7627
H 0.6585 -2.4962 1.9286
C 1.1821 -2.5560 0.9747
H 2.3430 3.1126 0.0414
H -2.6874 1.8305 0.0763
C -0.6625 3.7011 0.3909
H -3.6836 -0.4178 0.4969
H 2.2338 1.3882 -0.3426
H -0.0745 4.6186 0.3978

**CC(C)c1nccc2cnccc12, C11H12N2**

Frequencies (harmonic, cm-1): 51, 92, 164, 174, 201, 228, 262, 292, 319, 380, 431, 454, 481, 504, 547, 593, 627, 700, 730, 804, 811, 835, 852, 863, 919, 938, 951, 980, 984, 993, 1040, 1058, 1071, 1130, 1135, 1164, 1216, 1226, 1280, 1287, 1327, 1339, 1370, 1398, 1403, 1413, 1422, 1432, 1490, 1492, 1496, 1507, 1518, 1523, 1609, 1619, 1662, 3033, 3043, 3046, 3113, 3114, 3120, 3138, 3152, 3182, 3188, 3201, 3214
Zero-point energy: 130.6 kcal/mol
Entropy at 298.15 K (vibrations below 60 cm^-1 counted as 60): 427.1 J/(mol K)
Rotational constants (GHz): 1.393, 0.676, 0.489

25
C11H12N2
H 2.0523 3.6431 -0.1810
C -0.4153 -2.9844 0.1486
C 0.2145 -0.5697 -0.2021
C -0.8330 -1.5303 0.3118
H -2.9403 -1.9135 -0.0178
C 1.9463 -0.1461 -1.6692
H 2.5748 -0.5653 -2.4429
H -0.9763 -1.3322 1.3763
H 0.5248 -3.1870 0.6591
C 0.2774 0.7737 0.2961
C -0.4037 2.6083 1.6922
N 0.5259 3.4512 1.1680
C -2.1569 -1.2662 -0.4115
H -1.1844 -3.6353 0.5635
H -1.3277 0.6996 1.7679
H -2.0414 -1.4772 -1.4749
H -2.4794 -0.2307 -0.3043
C -0.5628 1.3034 1.3034
C 2.0969 1.1502 -1.2663
H -0.2799 -3.2266 -0.9029
H -1.0349 3.0331 2.4603
C 1.3103 2.9696 0.2341
N 1.0208 -0.9961 -1.1475
C 1.2427 1.6393 -0.2540
H 2.8493 1.7895 -1.7068

**CC(C)c1ncccc1OC1CCCC1, C13H19NO**

Frequencies (harmonic, cm-1): 43, 48, 63, 66, 98, 130, 160, 207, 228, 239, 261, 297, 321, 359, 376, 429, 494, 517, 573, 596, 602, 650, 709, 750, 782, 798, 808, 821, 856, 899, 906, 916, 923, 934, 936, 963, 977, 981, 1019, 1027, 1071, 1077, 1099, 1111, 1119, 1150, 1172, 1204, 1208, 1216, 1240, 1245, 1263, 1304, 1309, 1319, 1323, 1332, 1342, 1362, 1364, 1382, 1388, 1397, 1419, 1477, 1480, 1490, 1491, 1493, 1494, 1499, 1507, 1519, 1523, 1619, 1632, 3030, 3042, 3049, 3051, 3052, 3065, 3067, 3076, 3101, 3107, 3114, 3116, 3118, 3120, 3129, 3132, 3178, 3202, 3219
Zero-point energy: 187.8 kcal/mol
Entropy at 298.15 K (vibrations below 60 cm^-1 counted as 60): 504.6 J/(mol K)
Rotational constants (GHz): 0.923, 0.454, 0.347

34
C13H19NO
H -1.2674 2.1398 -1.2385
H 1.1808 -0.6143 1.4373
H -1.8473 -3.6336 0.8530
C 0.3541 2.6637 1.6871
H 2.1133 1.6348 0.9105
H 0.4756 3.5279 2.3365
H -0.1561 -4.1010 0.9183
C 0.8937 -1.6497 1.6176
H -0.0911 -3.3677 -3.2663
C -0.4081 -0.1339 -2.3316
H -1.0973 3.7985 0.5309
C -0.4851 -0.3685 -0.9672
H -1.1995 -1.2756 1.4224
O -0.6394 0.5906 -0.0178
H -0.2056 -1.0875 -4.2520
C 1.5185 2.5162 0.6786
H 1.3779 1.6612 -1.3498
H 0.8661 -1.8173 2.6945
H -0.9657 -3.5253 2.3841
H 1.6577 -2.3010 1.1909
C 0.8640 2.3754 -0.7097
H -1.8060 2.3870 1.3232
H -0.4482 0.8660 -2.7352
H 0.8456 3.3341 -1.2307
N -0.2806 -2.7252 -1.3191
C -0.4192 -1.6958 -0.4916
C -0.9134 2.7652 0.8294
H 0.2961 1.7825 2.3234
C -0.2687 -1.2284 -3.1828
C -0.8864 -3.3933 1.3050
H 2.1914 3.3709 0.7066
C -0.5746 1.9639 -0.4137
C -0.4688 -1.9643 0.9935
C -0.2062 -2.4954 -2.6370

**CC(C)c1nccn1C#C[C@@H]1CS[C@@](C)(O)O1, C12H16N2O2S**

Frequencies (harmonic, cm-1): 11, 32, 36, 55, 80, 94, 119, 146, 182, 221, 226, 242, 263, 271, 291, 302, 316, 368, 384, 393, 420, 447, 472, 492, 540, 564, 582, 620, 627, 667, 701, 720, 747, 786, 875, 885, 898, 920, 929, 938, 970, 977, 982, 1037, 1058, 1098, 1109, 1115, 1121, 1153, 1155, 1174, 1177, 1183, 1214, 1246, 1296, 1331, 1340, 1341, 1364, 1376, 1403, 1411, 1425, 1430, 1477, 1488, 1488, 1493, 1493, 1496, 1509, 1516, 1545, 1588, 2342, 3014, 3032, 3036, 3047, 3063, 3082, 3117, 3119, 3126, 3134, 3148, 3148, 3167, 3263, 3292, 3826
Zero-point energy: 167.8 kcal/mol
Entropy at 298.15 K (vibrations below 60 cm^-1 counted as 60): 564.8 J/(mol K)
Rotational constants (GHz): 0.901, 0.175, 0.158

33
C12H16N2O2S
O 2.2700 -0.7006 -1.2224
C -2.7000 0.6578 0.9330
H -1.6728 -2.4390 1.9767
H -4.1030 -0.6909 2.8558
O 4.3062 -1.4570 -0.3913
C -2.6793 2.0297 -0.8287
H 4.8552 -1.8403 -2.9217
N -3.9172 1.1130 0.8213
H -4.8061 2.4809 -0.5769
N -1.8862 1.1863 -0.0580
C 3.6422 -0.8582 -1.4672
H 2.4783 0.3820 0.5240
C 2.0352 0.4836 -0.4725
H -2.7078 -1.1115 3.8610
H -3.0538 -2.0611 0.9399
C 3.8023 -1.7544 -2.6667
C 2.7405 1.6049 -1.2333
H 2.9191 2.4709 -0.6015
H 3.2503 -1.3515 -3.5098
H 4.6216 -0.7650 0.1949
C 0.6041 0.7087 -0.3400
H -3.1669 0.5825 3.6257
H -1.1917 -0.0191 2.2268
S 4.3096 0.8553 -1.7242
C -0.5698 0.9506 -0.2210
H -2.2723 2.5671 -1.6645
C -2.0715 -1.7176 1.2641
C -3.9141 1.9658 -0.2686
C -3.0974 -0.3904 3.1435
H 2.1593 1.8912 -2.1065
H 3.4181 -2.7404 -2.4117
C -2.1916 -0.3400 1.9213
H -1.4104 -1.6933 0.3986

**CC(C)c1nccnc1C[C@@H]1CC[C@@H]2CCCO[C@@H]2C1, C17H26N2O**

Frequencies (harmonic, cm-1): 17, 34, 50, 61, 86, 103, 158, 172, 196, 202, 223, 233, 260, 281, 287, 317, 333, 357, 380, 392, 400, 436, 444, 467, 488, 505, 553, 582, 602, 613, 623, 631, 738, 786, 812, 833, 868, 872, 876, 890, 894, 896, 915, 927, 934, 963, 978, 978, 982, 987, 1020, 1043, 1048, 1066, 1080, 1089, 1108, 1115, 1123, 1139, 1142, 1148, 1161, 1183, 1191, 1208, 1213, 1232, 1248, 1256, 1272, 1292, 1294, 1308, 1311, 1320, 1332, 1350, 1354, 1359, 1370, 1377, 1380, 1388, 1392, 1395, 1397, 1406, 1414, 1417, 1419, 1446, 1482, 1483, 1487, 1490, 1491, 1495, 1500, 1500, 1507, 1509, 1519, 1522, 1585, 1610, 2998, 3001, 3012, 3018, 3023, 3030, 3034, 3034, 3036, 3036, 3039, 3043, 3060, 3068, 3072, 3079, 3086, 3090, 3094, 3104, 3108, 3112, 3123, 3129, 3173, 3191
Zero-point energy: 257.9 kcal/mol
Entropy at 298.15 K (vibrations below 60 cm^-1 counted as 60): 573.1 J/(mol K)
Rotational constants (GHz): 0.615, 0.195, 0.172

46
C17H26N2O
C -0.3584 -1.0836 -3.8100
H -0.7145 1.4821 5.1576
H 0.1924 3.0056 3.2964
C -0.5584 2.5909 2.6255
C 0.4740 -0.8096 2.0768
H 0.8207 -1.3557 -1.2018
C -0.8820 1.1545 3.0328
H 3.4941 -1.7650 2.8141
C -1.8598 -0.7425 -1.0091
H 1.4409 0.0127 -0.2999
H 0.8965 -0.1705 -5.3024
H -1.1638 -1.2920 -4.5171
C 0.6026 -0.3252 -0.9114
C -1.4521 1.1089 4.4490
C 2.0592 -0.5409 -3.5474
H -2.2294 1.1566 -1.9261
C 2.5893 -1.1728 2.8467
C -0.7002 -0.3146 -0.1144
C -1.9660 0.1440 -2.2463
H -1.6306 0.7613 2.3459
H -0.3986 -2.2363 0.8028
H -1.4536 3.2102 2.6776
O 1.7267 0.6524 -2.8556
H -1.5811 -1.2252 1.6285
H 2.9974 -0.3277 -4.0556
N 1.5938 -1.5398 2.0406
H -0.1673 2.6378 1.6086
H 2.2409 -1.3568 -2.8386
H -1.7117 -1.7868 -1.3010
H -2.7765 -0.2014 -2.8922
H -2.7960 -0.7058 -0.4468
H 3.2910 0.2121 4.3411
H -1.7175 0.0915 4.7365
N 1.3643 0.6491 3.7444
H -0.7541 1.0028 -3.7921
H -2.3458 1.7286 4.5168
C 2.4761 -0.0813 3.6926
C 0.3580 0.2962 2.9406
H -0.3119 -1.9340 -3.1250
C 0.5010 0.5802 -2.1342
H 0.3424 1.6022 -1.7792
H -0.8888 0.7148 0.2152
C -0.6133 -1.2158 1.1230
C -0.6663 0.2043 -3.0489
H 1.2597 -1.8739 -5.0250
C 0.9764 -0.9417 -4.5330